Computed vibrations (gas phase, harmonic):

CN(C)C1(Sc2ccc3ccccc3c2)CCCCC1, C18H23NS

Vibrational wavenumbers, cm⁻¹: 13, 37, 54, 81, 124, 138, 169, 175, 187, 206, 221, 227, 239, 271, 308, 342, 374, 380, 403, 408, 425, 440, 457, 481, 486, 519, 521, 526, 536, 611, 647, 657, 660, 755, 774, 778, 782, 801, 831, 837, 864, 872, 878, 913, 919, 924, 954, 960, 971, 986, 997, 1017, 1036, 1037, 1063, 1074, 1087, 1097, 1107, 1115, 1151, 1159, 1160, 1172, 1178, 1183, 1207, 1216, 1263, 1276, 1286, 1287, 1293, 1310, 1334, 1358, 1364, 1372, 1378, 1385, 1390, 1393, 1413, 1436, 1463, 1467, 1479, 1484, 1488, 1489, 1494, 1502, 1506, 1511, 1525, 1528, 1538, 1613, 1629, 1671, 2976, 2984, 3014, 3041, 3042, 3049, 3054, 3074, 3085, 3087, 3090, 3093, 3098, 3106, 3139, 3144, 3173, 3174, 3177, 3184, 3193, 3197, 3206
Zero-point energy: 10.135 eV
Entropy at 298.15 K (vibrations below 60 cm^-1 counted as 60): 565.9 J/(mol K)
Rotational constants (GHz): 0.692, 0.171, 0.161

CN(C)[C@@]12[C@H](C(N)=O)[C@H](Cl)S[C@@H]1CCN2/C=N/O, C10H17ClN4O2S

Vibrational wavenumbers, cm⁻¹: 37, 49, 82, 109, 121, 126, 134, 160, 186, 189, 207, 222, 248, 273, 279, 284, 290, 307, 346, 358, 382, 400, 406, 424, 433, 454, 511, 533, 580, 602, 636, 674, 684, 734, 764, 781, 800, 839, 890, 912, 931, 957, 961, 983, 1013, 1046, 1056, 1068, 1074, 1095, 1113, 1122, 1154, 1191, 1194, 1204, 1215, 1233, 1252, 1264, 1279, 1291, 1294, 1301, 1311, 1332, 1346, 1370, 1388, 1396, 1443, 1474, 1480, 1494, 1503, 1509, 1519, 1526, 1532, 1611, 1690, 1764, 2978, 2984, 3040, 3041, 3069, 3091, 3094, 3095, 3101, 3127, 3140, 3152, 3155, 3197, 3483, 3687, 3860
Zero-point energy: 7.732 eV
Entropy at 298.15 K (vibrations below 60 cm^-1 counted as 60): 566.8 J/(mol K)
Rotational constants (GHz): 0.387, 0.364, 0.339

CN(C)[C@@]12[C@H](C(N)=O)[C@H](Cl)S[C@@H]1CCN2/C=N\O, C10H17ClN4O2S

Vibrational wavenumbers, cm⁻¹: 45, 47, 59, 94, 135, 143, 156, 167, 184, 205, 213, 228, 260, 264, 284, 296, 322, 332, 338, 341, 370, 386, 403, 437, 474, 492, 564, 568, 572, 604, 620, 648, 692, 730, 743, 781, 798, 848, 881, 910, 913, 930, 954, 975, 992, 1054, 1063, 1078, 1079, 1090, 1112, 1121, 1128, 1176, 1191, 1202, 1212, 1223, 1258, 1269, 1282, 1301, 1307, 1326, 1328, 1346, 1355, 1366, 1384, 1395, 1406, 1447, 1479, 1492, 1505, 1506, 1524, 1528, 1536, 1628, 1708, 1745, 2952, 2962, 3070, 3074, 3089, 3091, 3096, 3098, 3123, 3135, 3138, 3140, 3153, 3202, 3589, 3728, 3849
Zero-point energy: 7.751 eV
Entropy at 298.15 K (vibrations below 60 cm^-1 counted as 60): 563.5 J/(mol K)
Rotational constants (GHz): 0.388, 0.378, 0.358

CN(C)[C@@]12[C@@H](COc3ccns3)CN[C@@H]1CNC[C@H]2C(N)=O, C14H23N5O2S

Vibrational wavenumbers, cm⁻¹: 23, 33, 46, 70, 84, 101, 128, 135, 149, 183, 200, 215, 230, 241, 253, 294, 302, 321, 326, 339, 363, 377, 395, 411, 434, 460, 496, 504, 522, 531, 555, 567, 577, 603, 610, 673, 690, 710, 740, 761, 769, 798, 800, 821, 829, 833, 864, 898, 924, 929, 937, 977, 983, 998, 1016, 1029, 1038, 1056, 1070, 1079, 1083, 1112, 1126, 1133, 1149, 1160, 1167, 1176, 1185, 1191, 1213, 1219, 1238, 1270, 1271, 1279, 1297, 1301, 1314, 1320, 1334, 1336, 1346, 1352, 1365, 1380, 1391, 1398, 1424, 1430, 1452, 1463, 1474, 1481, 1489, 1506, 1512, 1513, 1514, 1516, 1523, 1525, 1544, 1576, 1618, 1747, 2986, 2988, 3002, 3015, 3025, 3041, 3076, 3078, 3081, 3085, 3091, 3094, 3098, 3112, 3121, 3145, 3175, 3199, 3242, 3442, 3539, 3552, 3666
Zero-point energy: 10.450 eV
Entropy at 298.15 K (vibrations below 60 cm^-1 counted as 60): 607.2 J/(mol K)
Rotational constants (GHz): 0.414, 0.207, 0.197

CN(C)[C@@]12[C@@H](COc3ccns3)CN[C@H]1CNC[C@H]2C(N)=O, C14H23N5O2S

Vibrational wavenumbers, cm⁻¹: 25, 32, 45, 75, 101, 105, 130, 146, 156, 168, 174, 182, 185, 216, 228, 239, 251, 281, 292, 310, 332, 348, 359, 389, 422, 443, 455, 470, 499, 521, 540, 551, 582, 598, 612, 613, 619, 634, 712, 759, 766, 780, 788, 818, 836, 847, 901, 915, 921, 930, 952, 970, 986, 1019, 1024, 1041, 1064, 1068, 1070, 1081, 1085, 1114, 1124, 1133, 1140, 1159, 1174, 1177, 1188, 1200, 1224, 1239, 1241, 1262, 1273, 1275, 1288, 1294, 1306, 1318, 1338, 1345, 1348, 1352, 1363, 1378, 1398, 1403, 1428, 1443, 1452, 1454, 1485, 1486, 1493, 1497, 1504, 1510, 1512, 1516, 1524, 1529, 1542, 1574, 1627, 1748, 2964, 2966, 2985, 2996, 3021, 3035, 3040, 3042, 3054, 3060, 3066, 3081, 3084, 3086, 3135, 3145, 3165, 3194, 3246, 3545, 3549, 3611, 3754
Zero-point energy: 10.406 eV
Entropy at 298.15 K (vibrations below 60 cm^-1 counted as 60): 622.3 J/(mol K)
Rotational constants (GHz): 0.505, 0.149, 0.132

CN(C)[C@@]12C[C@@H](C(=O)OC3CCCC3)C[C@@H]3CCC[C@@]31S2, C17H27NO2S

Vibrational wavenumbers, cm⁻¹: 16, 21, 44, 66, 76, 93, 110, 140, 163, 181, 188, 212, 216, 249, 251, 288, 302, 305, 325, 343, 380, 389, 404, 431, 459, 460, 480, 510, 518, 569, 572, 615, 680, 697, 704, 722, 753, 794, 807, 815, 843, 856, 865, 866, 880, 909, 912, 919, 924, 938, 958, 972, 982, 995, 1010, 1023, 1036, 1053, 1060, 1071, 1077, 1089, 1113, 1115, 1122, 1133, 1163, 1176, 1189, 1197, 1205, 1212, 1220, 1224, 1235, 1240, 1243, 1260, 1274, 1305, 1306, 1309, 1318, 1322, 1329, 1332, 1342, 1348, 1351, 1354, 1359, 1364, 1370, 1381, 1405, 1443, 1470, 1476, 1482, 1484, 1485, 1495, 1497, 1498, 1499, 1512, 1517, 1519, 1521, 1546, 1776, 2970, 2998, 3038, 3046, 3050, 3054, 3055, 3057, 3074, 3074, 3078, 3080, 3092, 3101, 3103, 3106, 3111, 3115, 3116, 3117, 3119, 3127, 3131, 3138, 3152, 3175, 3184
Zero-point energy: 11.536 eV
Entropy at 298.15 K (vibrations below 60 cm^-1 counted as 60): 605.2 J/(mol K)
Rotational constants (GHz): 0.528, 0.178, 0.157